Conformers (calculated, gas phase, atoms numbered as in the SMILES, hydrogens last, machine-learned potential, ±0.4 kJ/mol)

C=C[C@H](OC=N)C(F)(F)F:

| conformer | shape | ΔE (kJ/mol) |
| --- | --- | --- |
| 1 | C1-C2-C3-O4 -3°; C2-C3-O4-C5 126°; C3-O4-C5-N6 -1°; C2-C3-C7-F8 -61° | 0.00 |
| 2 | C1-C2-C3-O4 120°; C2-C3-O4-C5 85°; C3-O4-C5-N6 -2°; C2-C3-C7-F8 60° | 5.00 |
| 3 | C1-C2-C3-O4 2°; C2-C3-O4-C5 84°; C3-O4-C5-N6 -8°; C2-C3-C7-F8 -176° | 13.27 |
| 4 | C1-C2-C3-O4 -3°; C2-C3-O4-C5 144°; C3-O4-C5-N6 175°; C2-C3-C7-F8 -179° | 14.47 |
| 5 | C1-C2-C3-O4 -1°; C2-C3-O4-C5 90°; C3-O4-C5-N6 -175°; C2-C3-C7-F8 62° | 14.82 |

C=C[C@H](OC=N)C1CCC1:

| conformer | shape | ΔE (kJ/mol) |
| --- | --- | --- |
| 1 | C1-C2-C3-O4 -127°; C2-C3-O4-C5 139°; C3-O4-C5-N6 1°; C2-C3-C7-C8 -66° | 0.00 |
| 2 | C1-C2-C3-O4 0°; C2-C3-O4-C5 138°; C3-O4-C5-N6 1°; C2-C3-C7-C8 -169° | 0.27 |
| 3 | C1-C2-C3-O4 -126°; C2-C3-O4-C5 121°; C3-O4-C5-N6 3°; C2-C3-C7-C8 -76° | 1.56 |
| 4 | C1-C2-C3-O4 -131°; C2-C3-O4-C5 153°; C3-O4-C5-N6 1°; C2-C3-C7-C8 49° | 1.81 |
| 5 | C1-C2-C3-O4 1°; C2-C3-O4-C5 122°; C3-O4-C5-N6 3°; C2-C3-C7-C8 173° | 4.36 |

C=C[C@H](OC=N)[C@H]1CO1:

| conformer | shape | ΔE (kJ/mol) |
| --- | --- | --- |
| 1 | C1-C2-C3-O4 -3°; C2-C3-O4-C5 152°; C3-O4-C5-N6 1°; C2-C3-C7-C8 -139° | 0.00 |
| 2 | C1-C2-C3-O4 134°; C2-C3-O4-C5 149°; C3-O4-C5-N6 0°; C2-C3-C7-C8 -146° | 2.31 |
| 3 | C1-C2-C3-O4 -131°; C2-C3-O4-C5 150°; C3-O4-C5-N6 1°; C2-C3-C7-C8 -144° | 2.72 |
| 4 | C1-C2-C3-O4 -130°; C2-C3-O4-C5 145°; C3-O4-C5-N6 -5°; C2-C3-C7-C8 85° | 6.38 |
| 5 | C1-C2-C3-O4 -115°; C2-C3-O4-C5 -68°; C3-O4-C5-N6 -2°; C2-C3-C7-C8 -161° | 10.31 |

C=C[C@H](OC=N)N(C)C:

| conformer | shape | ΔE (kJ/mol) |
| --- | --- | --- |
| 1 | C1-C2-C3-O4 -8°; C2-C3-O4-C5 127°; C3-O4-C5-N6 -1°; C2-C3-N7-C8 -170° | 0.00 |
| 2 | C1-C2-C3-O4 -112°; C2-C3-O4-C5 91°; C3-O4-C5-N6 1°; C2-C3-N7-C8 -171° | 4.72 |
| 3 | C1-C2-C3-O4 -110°; C2-C3-O4-C5 88°; C3-O4-C5-N6 1°; C2-C3-N7-C8 -57° | 11.42 |
| 4 | C1-C2-C3-O4 153°; C2-C3-O4-C5 79°; C3-O4-C5-N6 -4°; C2-C3-N7-C8 67° | 15.64 |
| 5 | C1-C2-C3-O4 5°; C2-C3-O4-C5 90°; C3-O4-C5-N6 -1°; C2-C3-N7-C8 53° | 16.79 |

C=C[C@H](OC=N)[S@](C)=O:

| conformer | shape | ΔE (kJ/mol) |
| --- | --- | --- |
| 1 | C1-C2-C3-O4 -5°; C2-C3-O4-C5 148°; C3-O4-C5-N6 1°; C2-C3-S7-C8 57° | 0.00 |
| 2 | C1-C2-C3-O4 -161°; C2-C3-O4-C5 151°; C3-O4-C5-N6 0°; C2-C3-S7-C8 50° | 2.26 |
| 3 | C1-C2-C3-O4 4°; C2-C3-O4-C5 130°; C3-O4-C5-N6 4°; C2-C3-S7-C8 176° | 7.24 |
| 4 | C1-C2-C3-O4 -135°; C2-C3-O4-C5 139°; C3-O4-C5-N6 -10°; C2-C3-S7-C8 -81° | 7.53 |
| 5 | C1-C2-C3-O4 -2°; C2-C3-O4-C5 91°; C3-O4-C5-N6 -178°; C2-C3-S7-C8 61° | 14.53 |

C=C[C@H](OC=N)[S@@](C)=O:

| conformer | shape | ΔE (kJ/mol) |
| --- | --- | --- |
| 1 | C1-C2-C3-O4 -129°; C2-C3-O4-C5 162°; C3-O4-C5-N6 0°; C2-C3-S7-C8 -82° | 0.00 |
| 2 | C1-C2-C3-O4 -3°; C2-C3-O4-C5 129°; C3-O4-C5-N6 -10°; C2-C3-S7-C8 67° | 4.02 |
| 3 | C1-C2-C3-O4 -3°; C2-C3-O4-C5 166°; C3-O4-C5-N6 1°; C2-C3-S7-C8 -104° | 5.08 |
| 4 | C1-C2-C3-O4 1°; C2-C3-O4-C5 156°; C3-O4-C5-N6 179°; C2-C3-S7-C8 72° | 10.22 |
| 5 | C1-C2-C3-O4 1°; C2-C3-O4-C5 84°; C3-O4-C5-N6 -7°; C2-C3-S7-C8 -170° | 15.42 |